# Deprotonation enthalpies (calculated, isolated molecules, 298.15 K, from a machine-learned potential, ±2 kJ/mol)

## CC(=O)NCNc1cccc(C=O)c1

| ion formed | atom | deprotonation enthalpy (kJ/mol) |
| --- | --- | --- |
| CC(=O)[N-]CNc1cccc(C=O)c1 | N | 1456.9 |
| CC(=O)NC[N-]c1cccc(C=O)c1 | N | 1466.8 |
| [CH2-]C(=O)NCNc1cccc(C=O)c1 | C | 1531.1 |

## CC(=O)NCNc1cccc(CN)c1

| ion formed | atom | deprotonation enthalpy (kJ/mol) |
| --- | --- | --- |
| CC(=O)[N-]CNc1cccc(CN)c1 | N | 1469.8 |
| CC(=O)NC[N-]c1cccc(CN)c1 | N | 1480.3 |
| [CH2-]C(=O)NCNc1cccc(CN)c1 | C | 1545.9 |
| CC(=O)NCNc1cccc(C[NH-])c1 | N | 1585.7 |

## CC(=O)NCNc1cccc(CO)c1

| ion formed | atom | deprotonation enthalpy (kJ/mol) |
| --- | --- | --- |
| CC(=O)[N-]CNc1cccc(CO)c1 | N | 1460.6 |
| CC(=O)NC[N-]c1cccc(CO)c1 | N | 1483.3 |
| CC(=O)NCNc1cccc(C[O-])c1 | O | 1507.9 |
| [CH2-]C(=O)NCNc1cccc(CO)c1 | C | 1536.9 |

## CC(=O)NCNc1cccc(Cl)c1

| ion formed | atom | deprotonation enthalpy (kJ/mol) |
| --- | --- | --- |
| CC(=O)[N-]CNc1cccc(Cl)c1 | N | 1455.7 |
| CC(=O)NC[N-]c1cccc(Cl)c1 | N | 1470.6 |
| [CH2-]C(=O)NCNc1cccc(Cl)c1 | C | 1531.1 |

## CC(=O)NCNc1cccc(F)c1

| ion formed | atom | deprotonation enthalpy (kJ/mol) |
| --- | --- | --- |
| CC(=O)[N-]CNc1cccc(F)c1 | N | 1459.8 |
| CC(=O)NC[N-]c1cccc(F)c1 | N | 1474.0 |
| [CH2-]C(=O)NCNc1cccc(F)c1 | C | 1533.1 |

## CC(=O)NCNc1cccc(N(C)C)c1

| ion formed | atom | deprotonation enthalpy (kJ/mol) |
| --- | --- | --- |
| CC(=O)[N-]CNc1cccc(N(C)C)c1 | N | 1470.4 |
| CC(=O)NC[N-]c1cccc(N(C)C)c1 | N | 1499.6 |
| [CH2-]C(=O)NCNc1cccc(N(C)C)c1 | C | 1547.6 |

## CC(=O)NCNc1cccc(N)c1

| ion formed | atom | deprotonation enthalpy (kJ/mol) |
| --- | --- | --- |
| CC(=O)[N-]CNc1cccc(N)c1 | N | 1475.5 |
| CC(=O)NC[N-]c1cccc(N)c1 | N | 1500.9 |
| CC(=O)NCNc1cccc([NH-])c1 | N | 1515.9 |
| [CH2-]C(=O)NCNc1cccc(N)c1 | C | 1545.3 |

## CC(=O)NCNc1cccc(S(C)(=O)=O)c1

| ion formed | atom | deprotonation enthalpy (kJ/mol) |
| --- | --- | --- |
| CC(=O)[N-]CNc1cccc(S(C)(=O)=O)c1 | N | 1448.7 |
| CC(=O)NC[N-]c1cccc(S(C)(=O)=O)c1 | N | 1455.3 |
| [CH2-]S(=O)(=O)c1cccc(NCNC(C)=O)c1 | C | 1510.0 |
| [CH2-]C(=O)NCNc1cccc(S(C)(=O)=O)c1 | C | 1525.1 |